Conformers of Clc1cnoc1/N=C/c1ncno1 (computed, gas phase, atoms numbered as in the SMILES, hydrogens last, from a machine-learned potential, ±0.1 kcal/mol)

conformer: shape, ΔE (kcal/mol)
1: O5-C6-N7-C8 0°; N7-C8-C9-N10 180°, 0.00
2: O5-C6-N7-C8 0°; N7-C8-C9-N10 0°, 1.38